Computed vibrations (gas phase, harmonic)

**O=[N+]([O-])[C@@H]1CNCCC[C@H]2CCOC[C@H]21, C10H18N2O3**

Vibrational wavenumbers, cm⁻¹: 36, 76, 107, 136, 160, 186, 211, 250, 276, 297, 311, 352, 392, 412, 453, 464, 482, 501, 552, 582, 666, 676, 698, 759, 800, 842, 865, 871, 892, 909, 920, 945, 975, 999, 1019, 1033, 1054, 1061, 1082, 1124, 1141, 1151, 1172, 1186, 1202, 1219, 1233, 1247, 1261, 1280, 1290, 1310, 1323, 1329, 1339, 1342, 1371, 1378, 1381, 1387, 1394, 1403, 1406, 1417, 1421, 1438, 1485, 1488, 1489, 1501, 1506, 1508, 1519, 1525, 1606, 2940, 2978, 2984, 2993, 3025, 3029, 3034, 3046, 3065, 3073, 3080, 3082, 3091, 3094, 3109, 3125, 3135, 3591
Zero-point energy: 762.9 kJ/mol
Entropy at 298.15 K (vibrations below 60 cm^-1 counted as 60): 470.1 J/(mol K)
Rotational constants (GHz): 0.698, 0.650, 0.395

**C#C[C@@H]1CN[C@@H](NN)[C@@H](C)C1, C8H15N3**

Vibrational wavenumbers, cm⁻¹: 73, 116, 142, 156, 176, 198, 228, 258, 316, 330, 348, 379, 462, 473, 495, 556, 592, 645, 648, 656, 772, 823, 849, 888, 902, 945, 975, 989, 1010, 1062, 1068, 1088, 1129, 1150, 1166, 1180, 1190, 1255, 1278, 1289, 1318, 1332, 1339, 1353, 1367, 1385, 1396, 1408, 1424, 1480, 1488, 1496, 1504, 1509, 1516, 1693, 2169, 2904, 3014, 3028, 3035, 3041, 3044, 3086, 3106, 3109, 3132, 3412, 3463, 3508, 3535, 3566
Zero-point energy: 606.6 kJ/mol
Entropy at 298.15 K (vibrations below 60 cm^-1 counted as 60): 431.9 J/(mol K)
Rotational constants (GHz): 2.246, 0.654, 0.560

**C#C[C@@H]1CN[C@@H](NN)[C@H](C)C1, C8H15N3**

Vibrational wavenumbers, cm⁻¹: 68, 110, 129, 138, 197, 203, 230, 278, 300, 325, 367, 388, 439, 476, 496, 534, 548, 600, 648, 649, 784, 819, 878, 902, 910, 935, 973, 987, 1026, 1064, 1093, 1118, 1137, 1160, 1171, 1180, 1196, 1230, 1274, 1295, 1317, 1322, 1335, 1353, 1362, 1387, 1394, 1403, 1417, 1481, 1489, 1496, 1500, 1506, 1530, 1694, 2169, 2893, 3015, 3019, 3027, 3030, 3041, 3082, 3103, 3106, 3111, 3412, 3462, 3493, 3560, 3577
Zero-point energy: 606.2 kJ/mol
Entropy at 298.15 K (vibrations below 60 cm^-1 counted as 60): 434.4 J/(mol K)
Rotational constants (GHz): 2.088, 0.662, 0.529